# Effects of one substituent (computed, isolated molecules, 298.15 K, ±0.6 kcal/mol)

## Bond dissociation enthalpy

substituent: molecule | product | bond dissociation enthalpy (kcal/mol)
- carbamoyl: NC(=O)c1ccc2c(-c3ccccc3)c[nH]c2c1 | NC(=O)c1[c]c2[nH]cc(-c3ccccc3)c2cc1 + [H] | 112.6
- dimethylamino: CN(C)c1ccc2c(-c3ccccc3)c[nH]c2c1 | CN(C)c1[c]c2[nH]cc(-c3ccccc3)c2cc1 + [H] | 112.7
- isopropyl: CC(C)c1ccc2c(-c3ccccc3)c[nH]c2c1 | CC(C)c1[c]c2[nH]cc(-c3ccccc3)c2cc1 + [H] | 113.0
- acetyl: CC(=O)c1ccc2c(-c3ccccc3)c[nH]c2c1 | CC(=O)c1[c]c2[nH]cc(-c3ccccc3)c2cc1 + [H] | 113.0
- methylthio: CSc1ccc2c(-c3ccccc3)c[nH]c2c1 | CSc1[c]c2[nH]cc(-c3ccccc3)c2cc1 + [H] | 113.1
- cyclopropyl: c1ccc(-c2c[nH]c3cc(C4CC4)ccc23)cc1 | [c]1c(C2CC2)ccc2c(-c3ccccc3)c[nH]c12 + [H] | 113.2
- ethyl: CCc1ccc2c(-c3ccccc3)c[nH]c2c1 | CCc1[c]c2[nH]cc(-c3ccccc3)c2cc1 + [H] | 113.4
- H: c1ccc(-c2c[nH]c3ccccc23)cc1 | [c]1cccc2c(-c3ccccc3)c[nH]c12 + [H] | 113.4
- aminomethyl: NCc1ccc2c(-c3ccccc3)c[nH]c2c1 | NCc1[c]c2[nH]cc(-c3ccccc3)c2cc1 + [H] | 113.4
- methyl: Cc1ccc2c(-c3ccccc3)c[nH]c2c1 | Cc1[c]c2[nH]cc(-c3ccccc3)c2cc1 + [H] | 113.4
- vinyl: C=Cc1ccc2c(-c3ccccc3)c[nH]c2c1 | C=Cc1[c]c2[nH]cc(-c3ccccc3)c2cc1 + [H] | 113.4
- methoxy: COc1ccc2c(-c3ccccc3)c[nH]c2c1 | COc1[c]c2[nH]cc(-c3ccccc3)c2cc1 + [H] | 113.8
- mercapto: Sc1ccc2c(-c3ccccc3)c[nH]c2c1 | Sc1[c]c2[nH]cc(-c3ccccc3)c2cc1 + [H] | 113.8
- hydroxymethyl: OCc1ccc2c(-c3ccccc3)c[nH]c2c1 | OCc1[c]c2[nH]cc(-c3ccccc3)c2cc1 + [H] | 114.0
- amino: Nc1ccc2c(-c3ccccc3)c[nH]c2c1 | Nc1[c]c2[nH]cc(-c3ccccc3)c2cc1 + [H] | 114.3
- formyl: O=Cc1ccc2c(-c3ccccc3)c[nH]c2c1 | O=Cc1[c]c2[nH]cc(-c3ccccc3)c2cc1 + [H] | 114.4
- hydroxy: Oc1ccc2c(-c3ccccc3)c[nH]c2c1 | Oc1[c]c2[nH]cc(-c3ccccc3)c2cc1 + [H] | 114.6
- carboxy: O=C(O)c1ccc2c(-c3ccccc3)c[nH]c2c1 | O=C(O)c1[c]c2[nH]cc(-c3ccccc3)c2cc1 + [H] | 114.7
- bromo: Brc1ccc2c(-c3ccccc3)c[nH]c2c1 | Brc1[c]c2[nH]cc(-c3ccccc3)c2cc1 + [H] | 114.7
- ethynyl: C#Cc1ccc2c(-c3ccccc3)c[nH]c2c1 | C#Cc1[c]c2[nH]cc(-c3ccccc3)c2cc1 + [H] | 114.7
- cyano: N#Cc1ccc2c(-c3ccccc3)c[nH]c2c1 | N#Cc1[c]c2[nH]cc(-c3ccccc3)c2cc1 + [H] | 115.2
- chloro: Clc1ccc2c(-c3ccccc3)c[nH]c2c1 | Clc1[c]c2[nH]cc(-c3ccccc3)c2cc1 + [H] | 115.2
- fluoro: Fc1ccc2c(-c3ccccc3)c[nH]c2c1 | Fc1[c]c2[nH]cc(-c3ccccc3)c2cc1 + [H] | 116.1
- nitro: O=[N+]([O-])c1ccc2c(-c3ccccc3)c[nH]c2c1 | O=[N+]([O-])c1[c]c2[nH]cc(-c3ccccc3)c2cc1 + [H] | 116.3

## Hydrogenation of the C=O bond with [H][H]

substituent: molecule | product | reaction enthalpy (kcal/mol)
- nitro: NCC(=O)c1cccc([N+](=O)[O-])c1 | NCC(O)c1cccc([N+](=O)[O-])c1 | -16.2
- cyano: N#Cc1cccc(C(=O)CN)c1 | N#Cc1cccc(C(O)CN)c1 | -16.2
- methylsulfonyl: CS(=O)(=O)c1cccc(C(=O)CN)c1 | CS(=O)(=O)c1cccc(C(O)CN)c1 | -16.1
- trifluoromethyl: NCC(=O)c1cccc(C(F)(F)F)c1 | NCC(O)c1cccc(C(F)(F)F)c1 | -15.7
- bromo: NCC(=O)c1cccc(Br)c1 | NCC(O)c1cccc(Br)c1 | -15.4
- chloro: NCC(=O)c1cccc(Cl)c1 | NCC(O)c1cccc(Cl)c1 | -15.4
- carboxy: NCC(=O)c1cccc(C(=O)O)c1 | NCC(O)c1cccc(C(=O)O)c1 | -15.3
- fluoro: NCC(=O)c1cccc(F)c1 | NCC(O)c1cccc(F)c1 | -15.2
- acetoxy: CC(=O)Oc1cccc(C(=O)CN)c1 | CC(=O)Oc1cccc(C(O)CN)c1 | -15.2
- methoxycarbonyl: COC(=O)c1cccc(C(=O)CN)c1 | COC(=O)c1cccc(C(O)CN)c1 | -15.1
- carbamoyl: NCC(=O)c1cccc(C(N)=O)c1 | NCC(O)c1cccc(C(N)=O)c1 | -15.0
- mercapto: NCC(=O)c1cccc(S)c1 | NCC(O)c1cccc(S)c1 | -14.7
- vinyl: C=Cc1cccc(C(=O)CN)c1 | C=Cc1cccc(C(O)CN)c1 | -14.7
- hydroxymethyl: NCC(=O)c1cccc(CO)c1 | NCC(O)c1cccc(CO)c1 | -14.6
- phenyl: NCC(=O)c1cccc(-c2ccccc2)c1 | NCC(O)c1cccc(-c2ccccc2)c1 | -14.6
- methylthio: CSc1cccc(C(=O)CN)c1 | CSc1cccc(C(O)CN)c1 | -14.5
- H: NCC(=O)c1ccccc1 | NCC(O)c1ccccc1 | -14.5
- aminomethyl: NCC(=O)c1cccc(CN)c1 | NCc1cccc(C(O)CN)c1 | -14.3
- amino: NCC(=O)c1cccc(N)c1 | NCC(O)c1cccc(N)c1 | -14.3
- isopropyl: CC(C)c1cccc(C(=O)CN)c1 | CC(C)c1cccc(C(O)CN)c1 | -14.3
- benzyl: NCC(=O)c1cccc(Cc2ccccc2)c1 | NCC(O)c1cccc(Cc2ccccc2)c1 | -14.2
- ethyl: CCc1cccc(C(=O)CN)c1 | CCc1cccc(C(O)CN)c1 | -14.2
- methyl: Cc1cccc(C(=O)CN)c1 | Cc1cccc(C(O)CN)c1 | -14.2
- tert-butyl: CC(C)(C)c1cccc(C(=O)CN)c1 | CC(C)(C)c1cccc(C(O)CN)c1 | -14.2
- hydroxy: NCC(=O)c1cccc(O)c1 | NCC(O)c1cccc(O)c1 | -14.1
- methoxy: COc1cccc(C(=O)CN)c1 | COc1cccc(C(O)CN)c1 | -14.0
- dimethylamino: CN(C)c1cccc(C(=O)CN)c1 | CN(C)c1cccc(C(O)CN)c1 | -14.0
- acetamido: CC(=O)Nc1cccc(C(=O)CN)c1 | CC(=O)Nc1cccc(C(O)CN)c1 | -13.6
- ethynyl: C#Cc1cccc(C(=O)CN)c1 | C#Cc1cccc(C(O)CN)c1 | -13.5
- cyclopropyl: NCC(=O)c1cccc(C2CC2)c1 | NCC(O)c1cccc(C2CC2)c1 | -13.2

## Proton affinity

substituent: molecule | product | proton affinity (kcal/mol)
- 4-cyanophenyl: N#Cc1ccc(CC(C#N)C(=O)O)cc1 | N#Cc1ccc(CC(C#N)C(O)=[OH+])cc1 | 181.1
- H: CC(C#N)C(=O)O | CC(C#N)C(O)=[OH+] | 181.9
- cyanomethyl: N#CCCC(C#N)C(=O)O | N#CCCC(C#N)C(O)=[OH+] | 184.4
- 4-methoxyphenyl: COc1ccc(CC(C#N)C(=O)O)cc1 | COc1ccc(CC(C#N)C(O)=[OH+])cc1 | 192.4
- dihydroxyboryl: N#CC(CB(O)O)C(=O)O | N#CC(CB(O)O)C(O)=[OH+] | 193.8
- 2-hydroxyethyl: N#CC(CCCO)C(=O)O | N#CC(CCCO)C(O)=[OH+] | 201.4